## Bond dissociation enthalpies, computed (isolated molecules, 298.15 K, from a machine-learned potential, ±0.02 eV)

### C=C(C=NO)c1ncnc2nnccc12

bond: radicals formed; bond dissociation enthalpy (eV)
N-O: C=C(C=[N])c1ncnc2nnccc12 + hydroxyl radical ([OH]); 2.777
O-H: C=C(C=N[O])c1ncnc2nnccc12 + hydrogen atom ([H]); 3.614
C-C: C=[C]C=NO + [c]1ncnc2nnccc12; 4.338
C-C: C=[C]c1ncnc2nnccc12 + [CH]=NO; 4.383
C-H: C=C([C]=NO)c1ncnc2nnccc12 + hydrogen atom ([H]); 4.454
C-H: C=C(C=NO)c1n[c]nc2nnccc12 + hydrogen atom ([H]); 4.727
C-H: C=C(C=NO)c1ncnc2nnc[c]c12 + hydrogen atom ([H]); 4.804
C-H: C=C(C=NO)c1ncnc2nn[c]cc12 + hydrogen atom ([H]); 4.810
C-H: [CH]=C(C=NO)c1ncnc2nnccc12 + hydrogen atom ([H]); 4.893

### ClC#Cc1c[nH]nn1

N-H: ClC#CC1=C[N]N=N1 + hydrogen atom ([H]); 4.447
C-Cl: chlorine atom ([Cl]) + [C]#Cc1c[nH]nn1; 4.679
C-H: ClC#Cc1[c][nH]nn1 + hydrogen atom ([H]); 5.300
C-C: [C]#CCl + [c]1c[nH]nn1; 6.287